Relaxed molecules, computed positions (bohr). Atoms in the order of the SMILES, hydrogens last

| atom | x (bohr) | y (bohr) | z (bohr) |
| --- | --- | --- | --- |
| C1 | -0.682 | -3.387 | -5.738 |
| P2 | -2.280 | -1.481 | -3.318 |
| C3 | -2.019 | 1.634 | -4.839 |
| C4 | 0.350 | -1.214 | -1.051 |
| C5 | -0.316 | 0.315 | 1.314 |
| C6 | -2.074 | -1.153 | 3.074 |
| N7 | -0.800 | -3.380 | 4.110 |
| C8 | 2.052 | 1.143 | 2.673 |
| C9 | 3.286 | 3.585 | 1.932 |
| C10 | 1.942 | 3.366 | 4.433 |
| H11 | -1.845 | -3.467 | -7.436 |
| H12 | -0.432 | -5.309 | -5.047 |
| H13 | 1.163 | -2.605 | -6.229 |
| H14 | -3.255 | 1.698 | -6.487 |
| H15 | -0.083 | 2.027 | -5.435 |
| H16 | -2.634 | 3.106 | -3.540 |
| H17 | 0.883 | -3.120 | -0.465 |
| H18 | 1.976 | -0.367 | -2.007 |
| H19 | -1.324 | 2.039 | 0.754 |
| H20 | -2.764 | 0.136 | 4.541 |
| H21 | -3.708 | -1.800 | 2.000 |
| H22 | 0.398 | -2.863 | 5.507 |
| H23 | -2.075 | -4.562 | 4.898 |
| H24 | 3.320 | -0.376 | 3.194 |
| H25 | 5.322 | 3.696 | 1.947 |
| H26 | 2.374 | 4.681 | 0.468 |
| H27 | 0.145 | 4.319 | 4.620 |
| H28 | 3.075 | 3.334 | 6.129 |

SMILES: CP(C)C[C@@H](CN)C1CC1

| atom | x (bohr) | y (bohr) | z (bohr) |
| --- | --- | --- | --- |
| F1 | -0.544 | 3.827 | 1.698 |
| C2 | -0.379 | 2.624 | -0.566 |
| F3 | 0.770 | 4.245 | -2.190 |
| C4 | 1.203 | 0.308 | -0.277 |
| N5 | 0.657 | -1.705 | -2.091 |
| C6 | 0.098 | -2.116 | 0.581 |
| S7 | -3.188 | -2.515 | 1.239 |
| H8 | -2.271 | 2.226 | -1.255 |
| H9 | 3.148 | 0.685 | 0.238 |
| H10 | 2.254 | -2.627 | -2.599 |
| H11 | 1.340 | -3.357 | 1.625 |
| H12 | -3.088 | -1.599 | 3.594 |

SMILES: FC(F)[C@@H]1N[C@@H]1S

| atom | x (bohr) | y (bohr) | z (bohr) |
| --- | --- | --- | --- |
| O1 | -4.079 | 0.970 | -5.115 |
| C2 | -1.852 | 1.416 | -5.021 |
| O3 | -0.620 | 2.748 | -6.798 |
| C4 | -0.091 | 0.523 | -2.996 |
| C5 | 0.778 | -2.261 | -3.399 |
| O6 | 1.861 | -3.380 | -5.041 |
| N7 | -0.228 | -2.949 | -1.130 |
| C8 | -1.329 | -0.461 | -0.541 |
| C9 | -0.440 | 0.723 | 1.892 |
| C10 | -0.795 | -0.760 | 4.382 |
| C11 | 1.764 | 0.316 | 5.277 |
| C12 | 2.415 | 0.865 | 2.484 |
| H13 | -1.844 | 3.139 | -8.096 |
| H14 | 1.483 | 1.816 | -2.737 |
| H15 | -0.557 | -4.688 | -0.435 |
| H16 | -3.383 | -0.467 | -0.679 |
| H17 | -1.295 | 2.594 | 2.060 |
| H18 | -0.659 | -2.791 | 4.049 |
| H19 | -2.470 | -0.372 | 5.508 |
| H20 | 1.506 | 2.058 | 6.339 |
| H21 | 3.016 | -0.930 | 6.323 |
| H22 | 3.418 | -0.719 | 1.631 |
| H23 | 3.404 | 2.613 | 2.046 |

SMILES: O=C(O)[C@@H]1C(=O)N[C@H]1C1CCC1